Heats of reaction, calculated (isolated molecules, 298.15 K, from a machine-learned potential, ±0.9 kcal/mol):

reaction: type | heat of reaction (kcal/mol) | Gibbs energy of reaction (kcal/mol)
- CC(C)CCO + fluoroform, FC(F)F → CC(CCO)C(F)(F)F + methane, C: reverse of the exchange of groups with methane | -10.5 | -8.6
- CC(C(Cl)CO)C(F)(F)F + hydrogen chloride, Cl → CC(CCO)C(F)(F)F + chlorine, ClCl: reverse of the chlorination of a saturated carbon | 28.4 | 27.3
- CC(CC=O)C(F)(F)F + hydrogen, [H][H] → CC(CCO)C(F)(F)F: reverse of the loss of hydrogen from the alcohol | -16.7 | -8.1
- C=CC(C)C(F)(F)F + water, O → CC(CCO)C(F)(F)F: reverse of the loss of water | -9.3 | 2.0
- C=C(c1cc(NOC#N)cc(C(O)C#N)c1)C(F)(F)F → C=C(c1cc(C=O)cc(NOC#N)c1)C(F)(F)F + hydrogen cyanide, C#N: reverse of the addition of hydrogen cyanide to the carbonyl group | 8.1 | -2.9
- C=C(c1cc(NOC#N)cc(C=O)c1[N+](=O)[O-])C(F)(F)F + water, O → C=C(c1cc(C=O)cc(NOC#N)c1)C(F)(F)F + nitric acid, O[N+](=O)[O-]: reverse of the nitration of the aromatic ring with nitric acid | 19.6 | 18.5
- C=C(c1cc(NOC#N)cc(C(O)O)c1)C(F)(F)F → C=C(c1cc(C=O)cc(NOC#N)c1)C(F)(F)F + water, O: reverse of the hydration of the carbonyl group | 4.1 | -7.2
- C=C(c1cc(NOC#N)cc(C(=O)O)c1)C(F)(F)F + water, O → C=C(c1cc(C=O)cc(NOC#N)c1)C(F)(F)F + hydrogen peroxide, OO: reverse of the oxidation of the C(=O)-H group with hydrogen peroxide | 87.2 | 85.7
- Oc1nccc(-c2ccc(F)cc2)c1Cl + hydrogen chloride, Cl → Oc1cc(-c2ccc(F)cc2)ccn1 + chlorine, ClCl: reverse of the chlorination of the aromatic ring | 25.2 | 24.5
- Oc1cc(-c2ccc(F)c(Cl)c2)ccn1 + hydrogen chloride, Cl → Oc1cc(-c2ccc(F)cc2)ccn1 + chlorine, ClCl: reverse of the chlorination of the aromatic ring | 26.5 | 25.8
- O=[N+]([O-])c1cc(-c2ccnc(O)c2)ccc1F + water, O → Oc1cc(-c2ccc(F)cc2)ccn1 + nitric acid, O[N+](=O)[O-]: reverse of the nitration of the aromatic ring with nitric acid | 22.7 | 21.2
- O=[N+]([O-])c1cc(F)ccc1-c1ccnc(O)c1 + water, O → Oc1cc(-c2ccc(F)cc2)ccn1 + nitric acid, O[N+](=O)[O-]: reverse of the nitration of the aromatic ring with nitric acid | 24.0 | 22.4
- C#CCOC(=O)c1cc(F)cc([N+](=O)[O-])c1 + water, O → C#CCOC(=O)c1cccc(F)c1 + nitric acid, O[N+](=O)[O-]: reverse of the nitration of the aromatic ring with nitric acid | 27.9 | 26.4
- C#CCOC(=O)c1cc(F)ccc1Cl + hydrogen chloride, Cl → C#CCOC(=O)c1cccc(F)c1 + chlorine, ClCl: reverse of the chlorination of the aromatic ring | 22.9 | 22.2
- C#CCOC(=O)c1ccc([N+](=O)[O-])c(F)c1 + water, O → C#CCOC(=O)c1cccc(F)c1 + nitric acid, O[N+](=O)[O-]: reverse of the nitration of the aromatic ring with nitric acid | 22.0 | 20.7
- C#CC(Cl)OC(=O)c1cccc(F)c1 + hydrogen chloride, Cl → C#CCOC(=O)c1cccc(F)c1 + chlorine, ClCl: reverse of the chlorination of a saturated carbon | 26.2 | 25.3